A distorted molecule: calculated positions (Å), displacements from the relaxed shape (Å), forces (eV/Å, ±0.009) and work on the way back, half of force times distance (eV); atoms in the order of the SMILES, hydrogens last

CC(=O)CNC(=O)NCCO

atom x y z dx dy dz Fx Fy Fz work
C1 3.06 2.45 -0.37 0.03 0.01 0.03 -0.97 0.04 -0.99 0.03
C2 1.70 2.12 0.21 0.01 0.00 0.01 -0.11 0.43 0.44 0.00
O3 1.49 2.10 1.40 -0.01 0.04 0.01 0.05 -0.13 -0.47 0.01
C4 0.55 1.90 -0.79 0.00 0.01 -0.01 0.51 -1.74 0.71 0.01
N5 -0.61 1.23 -0.22 -0.01 -0.04 -0.05 -0.59 3.11 2.01 0.11
C6 -0.55 -0.10 0.03 -0.02 0.00 0.04 2.05 -0.23 -2.09 0.06
O7 0.32 -0.78 -0.51 -0.01 0.00 0.05 0.47 -0.52 -0.08 0.00
N8 -1.51 -0.62 0.74 -0.01 0.00 -0.04 -1.66 -1.25 1.63 0.02
C9 -1.56 -2.02 1.10 0.00 0.02 0.00 0.01 -0.65 0.52 0.01
C10 -1.93 -2.98 -0.04 0.00 -0.03 0.02 -0.20 2.45 -1.34 0.05
O11 -0.84 -3.29 -0.87 -0.01 0.00 0.00 -0.48 -0.70 0.26 0.00
H12 3.49 1.54 -0.78 0.03 0.02 0.02 0.08 -0.18 -0.05 0.00
H13 3.72 2.86 0.36 0.02 0.01 0.00 0.26 0.25 0.49 0.00
H14 2.94 3.15 -1.23 0.01 0.01 0.00 0.10 -0.34 0.52 0.00
H15 0.28 2.83 -1.22 0.01 -0.03 -0.02 -0.43 1.05 -0.32 0.01
H16 0.90 1.27 -1.57 0.00 0.01 0.03 0.30 -0.26 -0.52 0.01
H17 -0.90 1.74 0.65 0.01 -0.02 -0.01 0.17 -0.60 -1.32 -0.01
H18 -2.25 -0.04 1.08 0.01 -0.01 0.03 -0.21 0.28 0.05 0.00
H19 -0.60 -2.37 1.52 0.00 -0.01 0.01 -0.34 0.40 -0.16 0.00
H20 -2.32 -2.11 1.91 -0.01 0.03 0.02 0.33 0.04 -0.42 0.01
H21 -2.75 -2.47 -0.65 -0.03 0.00 0.00 0.72 -0.68 0.71 0.01
H22 -2.32 -3.87 0.37 0.01 0.02 0.03 -0.39 -1.26 0.42 0.01
H23 -0.32 -2.49 -0.96 -0.04 0.01 -0.01 0.34 0.49 0.01 0.00

Sum of the work: 0.34 eV. Energy above the relaxed shape: 0.34 eV